Vibrations of CC(=O)NC1(O[C@H]2[C@H](Cl)C[C@@]3(NN)CCCC[C@H]23)CC1, C14H24ClN3O2 (computed, gas phase, harmonic):

Frequencies (harmonic, cm-1): 25, 31, 41, 60, 72, 88, 98, 116, 142, 162, 168, 198, 215, 234, 256, 287, 305, 326, 329, 341, 365, 371, 412, 438, 470, 475, 491, 499, 529, 538, 593, 621, 627, 655, 671, 707, 769, 776, 803, 815, 821, 856, 886, 901, 912, 948, 950, 953, 964, 980, 981, 991, 1018, 1032, 1045, 1048, 1062, 1075, 1079, 1083, 1098, 1111, 1121, 1129, 1142, 1160, 1176, 1188, 1189, 1205, 1243, 1256, 1265, 1271, 1284, 1295, 1309, 1318, 1319, 1327, 1348, 1368, 1371, 1377, 1377, 1390, 1399, 1401, 1428, 1456, 1478, 1481, 1486, 1491, 1491, 1494, 1503, 1513, 1520, 1536, 1676, 1776, 3004, 3017, 3018, 3028, 3038, 3046, 3048, 3054, 3075, 3086, 3092, 3099, 3120, 3128, 3136, 3147, 3168, 3171, 3242, 3267, 3456, 3491, 3575, 3602
Zero-point energy: 1002.3 kJ/mol
Entropy at 298.15 K (vibrations below 60 cm^-1 counted as 60): 609.7 J/(mol K)
Rotational constants (GHz): 0.525, 0.218, 0.178